# Conformers (computed, isolated molecules, atoms numbered as in the SMILES, hydrogens last, ±0.004 eV)

## O=C[C@H](O)[C@@H](O)[C@H]1CO1

conformer	shape	ΔE (eV)
1	O1-C2-C3-O4 -3°; C2-C3-O4-H12 6°; C2-C3-C5-O6 -69°; C3-C5-O6-H14 92°; C3-C5-C7-C8 -158°; hydrogen bond O4-H···O1 2.03 Å; hydrogen bond O6-H···O9 2.09 Å	0.000
2	O1-C2-C3-O4 -4°; C2-C3-O4-H12 6°; C2-C3-C5-O6 71°; C3-C5-O6-H14 47°; C3-C5-C7-C8 -21°; hydrogen bond O4-H···O1 2.01 Å; hydrogen bond O6-H···O4 2.23 Å	0.000
3	O1-C2-C3-O4 -5°; C2-C3-O4-H12 5°; C2-C3-C5-O6 56°; C3-C5-O6-H14 76°; C3-C5-C7-C8 -161°; hydrogen bond O4-H···O1 2.04 Å	0.032
4	O1-C2-C3-O4 -1°; C2-C3-O4-H12 2°; C2-C3-C5-O6 -63°; C3-C5-O6-H14 179°; C3-C5-C7-C8 101°; hydrogen bond O4-H···O1 2.03 Å	0.041
5	O1-C2-C3-O4 -176°; C2-C3-O4-H12 -159°; C2-C3-C5-O6 164°; C3-C5-O6-H14 87°; C3-C5-C7-C8 -156°; hydrogen bond O4-H···O6 2.11 Å; hydrogen bond O6-H···O9 2.08 Å	0.057

17
O=C[C@H](O)[C@@H](O)[C@H]1CO1 conformer 1, 0.000 eV
O 0.2248 -2.2609 -1.6459
C -0.4020 -1.2436 -1.4593
C 0.2845 0.1008 -1.4598
O 1.6635 -0.0593 -1.6341
C 0.0196 0.8852 -0.1646
O -1.3294 1.2813 -0.0929
C 0.4137 0.0738 1.0451
C -0.1475 0.3592 2.3585
O -0.6610 -0.7278 1.5633
H -1.4882 -1.2594 -1.2966
H -0.1549 0.6862 -2.2765
H 1.8044 -1.0022 -1.7981
H 0.6359 1.7837 -0.2127
H -1.7909 0.5802 0.3841
H 1.3651 -0.4384 0.9770
H 0.3890 0.0473 3.2433
H -0.8264 1.1939 2.4693

17
O=C[C@H](O)[C@@H](O)[C@H]1CO1 conformer 2, 0.000 eV
O -2.8439 -0.8584 -1.1660
C -2.2114 -0.6715 -0.1550
C -0.9239 0.1131 -0.1675
O -0.5997 0.4636 -1.4901
C 0.2014 -0.7191 0.4458
O 0.5602 -1.7711 -0.4201
C 1.4130 0.0992 0.8254
C 1.7153 1.4133 0.2643
O 1.1526 1.2803 1.5798
H -2.5474 -1.0596 0.8184
H -1.0689 1.0047 0.4553
H -1.3525 0.1753 -2.0275
H -0.1738 -1.1835 1.3620
H 0.6444 -1.3773 -1.2957
H 2.2358 -0.5024 1.1962
H 1.0559 1.8430 -0.4762
H 2.7430 1.7506 0.2509

17
O=C[C@H](O)[C@@H](O)[C@H]1CO1 conformer 3, 0.032 eV
O 2.7537 -1.4517 -1.1816
C 2.0201 -0.5045 -1.3230
C 1.2951 0.1121 -0.1517
O 1.5238 -0.6307 1.0092
C -0.1998 0.1923 -0.4587
O -0.7110 -1.0762 -0.7799
C -0.9589 0.8050 0.6983
C -2.3987 0.6042 0.8254
O -1.4724 -0.1322 1.6390
H 1.8520 -0.0462 -2.3098
H 1.6774 1.1379 -0.0385
H 2.1576 -1.3193 0.7658
H -0.3334 0.8249 -1.3408
H -0.7947 -1.5445 0.0598
H -0.5112 1.6872 1.1432
H -2.9911 1.3309 1.3646
H -2.9085 0.0107 0.0787

17
O=C[C@H](O)[C@@H](O)[C@H]1CO1 conformer 4, 0.041 eV
O 1.1212 1.9743 1.6908
C 0.2972 1.9017 0.8077
C -0.7512 0.8149 0.8142
O -0.5897 -0.0198 1.9240
C -0.7083 -0.0109 -0.4702
O -1.0234 0.8829 -1.5244
C 0.6236 -0.6577 -0.7056
C 0.8367 -2.0652 -0.3980
O 0.6012 -1.6413 -1.7472
H 0.2729 2.6145 -0.0262
H -1.7270 1.3152 0.8358
H 0.1490 0.3474 2.4285
H -1.4619 -0.7992 -0.3855
H -0.9918 0.3836 -2.3445
H 1.4811 0.0066 -0.7483
H 1.8401 -2.4176 -0.2024
H 0.0305 -2.6294 0.0513

## O=C[C@H](O)[C@@H](O)[C@@H]1CO1

conformer	shape	ΔE (eV)
1	O1-C2-C3-O4 -1°; C2-C3-O4-H12 4°; C2-C3-C5-O6 -62°; C3-C5-O6-H14 167°; C3-C5-C7-C8 -89°; hydrogen bond O4-H···O1 2.03 Å; hydrogen bond O6-H···O9 2.21 Å	0.000
2	O1-C2-C3-O4 -5°; C2-C3-O4-H12 9°; C2-C3-C5-O6 65°; C3-C5-O6-H14 46°; C3-C5-C7-C8 143°; hydrogen bond O4-H···O1 2.03 Å; hydrogen bond O6-H···O4 2.26 Å	0.005
3	O1-C2-C3-O4 4°; C2-C3-O4-H12 -5°; C2-C3-C5-O6 172°; C3-C5-O6-H14 -44°; C3-C5-C7-C8 144°; hydrogen bond O4-H···O1 2.01 Å; hydrogen bond O6-H···O4 2.16 Å	0.008
4	O1-C2-C3-O4 -2°; C2-C3-O4-H12 -2°; C2-C3-C5-O6 53°; C3-C5-O6-H14 160°; C3-C5-C7-C8 -87°; hydrogen bond O4-H···O1 2.03 Å; hydrogen bond O6-H···O9 2.15 Å	0.022
5	O1-C2-C3-O4 160°; C2-C3-O4-H12 -88°; C2-C3-C5-O6 -66°; C3-C5-O6-H14 53°; C3-C5-C7-C8 127°; hydrogen bond O4-H···O9 1.98 Å; hydrogen bond O6-H···O1 2.06 Å	0.092

17
O=C[C@H](O)[C@@H](O)[C@@H]1CO1 conformer 1, 0.000 eV
O -1.2144 -1.9936 -1.1908
C -0.2846 -1.2260 -1.2888
C 0.7942 -1.1748 -0.2334
O 0.5165 -2.0789 0.7979
C 0.9424 0.2316 0.3429
O 1.3334 1.0765 -0.7158
C -0.3322 0.7182 0.9905
C -1.3491 1.4340 0.2250
O -0.4266 2.1439 1.0688
H -0.1782 -0.5467 -2.1442
H 1.7400 -1.4224 -0.7311
H -0.2820 -2.5531 0.5282
H 1.7180 0.1870 1.1143
H 1.2230 1.9792 -0.3965
H -0.6278 0.1951 1.8906
H -2.3715 1.4328 0.5764
H -1.2012 1.5972 -0.8342

17
O=C[C@H](O)[C@@H](O)[C@@H]1CO1 conformer 2, 0.005 eV
O 1.0863 2.0894 -2.3658
C 0.2403 1.8059 -1.5525
C 0.5697 0.9881 -0.3294
O 1.9067 0.5599 -0.3864
C -0.3387 -0.2355 -0.2378
O -0.0867 -1.1082 -1.3157
C -0.1526 -0.9229 1.0882
C -1.2908 -1.5157 1.7776
O -0.7617 -0.2468 2.1884
H -0.8032 2.1376 -1.6630
H 0.3910 1.6162 0.5528
H 2.3021 1.0281 -1.1357
H -1.3802 0.0845 -0.3120
H 0.8717 -1.1824 -1.3854
H 0.8432 -1.3050 1.2844
H -2.2668 -1.4721 1.3114
H -1.1302 -2.3213 2.4809

17
O=C[C@H](O)[C@@H](O)[C@@H]1CO1 conformer 3, 0.008 eV
O -0.3390 -0.1778 -2.9801
C -0.0200 0.3819 -1.9560
C 0.8454 -0.3247 -0.9385
O 1.2336 -1.5830 -1.4258
C 0.1060 -0.5237 0.3911
O 0.8783 -1.3484 1.2318
C -0.1084 0.7717 1.1147
C -1.3317 1.0114 1.8700
O -1.1443 1.5977 0.5749
H -0.3496 1.4017 -1.7246
H 1.7355 0.2868 -0.7496
H 0.7718 -1.6937 -2.2694
H -0.8690 -0.9794 0.1794
H 1.2012 -2.0698 0.6812
H 0.7942 1.3006 1.4013
H -1.3217 1.7162 2.6897
H -2.0821 0.2328 1.9099

17
O=C[C@H](O)[C@@H](O)[C@@H]1CO1 conformer 4, 0.022 eV
O -2.0153 2.4426 0.5038
C -1.0301 1.9402 0.9848
C -0.0131 1.2256 0.1249
O -0.4265 1.2104 -1.2078
C 0.2092 -0.1757 0.6850
O -1.0434 -0.8004 0.8174
C 1.1312 -0.9807 -0.1970
C 0.6129 -1.7352 -1.3268
O 0.9425 -2.3949 -0.0861
H -0.8269 1.9809 2.0657
H 0.9352 1.7730 0.2218
H -1.2885 1.6483 -1.2227
H 0.6861 -0.0664 1.6693
H -0.8702 -1.7482 0.8651
H 2.1682 -0.6639 -0.2051
H 1.2724 -1.9762 -2.1485
H -0.4436 -1.6793 -1.5440

## O=P(O)(O)O[P@](=O)(O)OCB(O)O

conformer	shape	ΔE (eV)
1	O1-P2-O3-H14 -10°; O1-P2-O4-H15 88°; O1-P2-O5-P6 -74°; P2-O5-P6-O7 -44°; O5-P6-O8-H16 87°; hydrogen bond O4-H···O7 1.82 Å; hydrogen bond O13-H···O1 1.80 Å	0.000
2	O1-P2-O3-H14 12°; O1-P2-O4-H15 -78°; O1-P2-O5-P6 55°; P2-O5-P6-O7 174°; O5-P6-O8-H16 168°; hydrogen bond O12-H···O1 1.80 Å	0.179
3	O1-P2-O3-H14 174°; O1-P2-O4-H15 52°; O1-P2-O5-P6 -41°; P2-O5-P6-O7 -177°; O5-P6-O8-H16 -35°; hydrogen bond O4-H···O12 1.90 Å; hydrogen bond O8-H···O1 1.83 Å	0.226
4	O1-P2-O3-H14 -177°; O1-P2-O4-H15 40°; O1-P2-O5-P6 12°; P2-O5-P6-O7 -177°; O5-P6-O8-H16 150°; hydrogen bond O4-H···O13 2.15 Å; hydrogen bond O13-H···O1 1.90 Å	0.239
5	O1-P2-O3-H14 -7°; O1-P2-O4-H15 40°; O1-P2-O5-P6 23°; P2-O5-P6-O7 -74°; O5-P6-O8-H16 -51°; hydrogen bond O13-H···O7 1.85 Å	0.520

## c1ccc(CCCN2CCCC2)cc1

conformer	shape	ΔE (eV)
1	C3-C4-C5-C6 82°; C4-C5-C6-C7 60°; C5-C6-C7-N8 55°; C6-C7-N8-C9 -175°	0.000
2	C3-C4-C5-C6 -89°; C4-C5-C6-C7 177°; C5-C6-C7-N8 58°; C6-C7-N8-C9 -175°	0.046
3	C3-C4-C5-C6 71°; C4-C5-C6-C7 61°; C5-C6-C7-N8 -178°; C6-C7-N8-C9 -70°	0.064
4	C3-C4-C5-C6 -86°; C4-C5-C6-C7 -179°; C5-C6-C7-N8 -175°; C6-C7-N8-C9 -67°	0.068
5	C3-C4-C5-C6 -71°; C4-C5-C6-C7 -65°; C5-C6-C7-N8 -174°; C6-C7-N8-C9 -68°	0.069

## CN[C@H]1CSC[C@H]([C@H](C#N)[C@H]2C[C@H](C(F)(F)F)[C@H](N)C2)C1

conformer	shape	ΔE (eV)
1	C1-N2-C3-C4 168°; C6-C7-C8-C9 -175°; C7-C8-C11-C12 63°; C12-C13-C14-F15 67°; C13-C18-N19-H38 69°; N2 on C3 equatorial; C8 on C7 axial	0.000
2	C1-N2-C3-C4 167°; C6-C7-C8-C9 -176°; C7-C8-C11-C12 -85°; C12-C13-C14-F15 68°; C13-C18-N19-H38 68°; N2 on C3 equatorial; C8 on C7 axial	0.170
3	C1-N2-C3-C4 158°; C6-C7-C8-C9 -91°; C7-C8-C11-C12 -66°; C12-C13-C14-F15 -175°; C13-C18-N19-H38 -173°	0.209
4	C1-N2-C3-C4 174°; C6-C7-C8-C9 -59°; C7-C8-C11-C12 -177°; C12-C13-C14-F15 -176°; C13-C18-N19-H38 -176°	0.211
5	C1-N2-C3-C4 65°; C6-C7-C8-C9 -154°; C7-C8-C11-C12 177°; C12-C13-C14-F15 -175°; C13-C18-N19-H38 -53°; N2 on C3 equatorial; C8 on C7 axial	0.219

## CN[C@H]1CSC[C@H]([C@H](C#N)[C@H]2C[C@H](N)[C@H](C(F)(F)F)C2)C1

conformer	shape	ΔE (eV)
1	C1-N2-C3-C4 148°; C6-C7-C8-C9 -60°; C7-C8-C11-C12 -42°; C12-C13-N14-H37 -176°; C13-C15-C16-F17 171°; N2 on C3 axial; C8 on C7 equatorial	0.000
2	C1-N2-C3-C4 174°; C6-C7-C8-C9 -59°; C7-C8-C11-C12 179°; C12-C13-N14-H37 65°; C13-C15-C16-F17 -67°	0.026
3	C1-N2-C3-C4 176°; C6-C7-C8-C9 -177°; C7-C8-C11-C12 57°; C12-C13-N14-H37 66°; C13-C15-C16-F17 173°	0.045
4	C1-N2-C3-C4 71°; C6-C7-C8-C9 177°; C7-C8-C11-C12 -86°; C12-C13-N14-H37 -175°; C13-C15-C16-F17 52°; N2 on C3 axial; C8 on C7 equatorial	0.059
5	C1-N2-C3-C4 79°; C6-C7-C8-C9 -60°; C7-C8-C11-C12 180°; C12-C13-N14-H37 177°; C13-C15-C16-F17 -71°	0.068